# Conformers (calculated, isolated molecules, atoms numbered as in the SMILES, hydrogens last, ±0.1 kcal/mol)

## CSC/C(=N\O)OC(F)(F)F

{"conformer": "1", "shape": "C1-S2-C3-C4 66°; S2-C3-C4-N5 -103°; C4-N5-O6-H17 -178°; C3-C4-O7-C8 -169°; C4-O7-C8-F9 176°", "energy_above_the_lowest_kcal_per_mol": 0.00}
{"conformer": "2", "shape": "C1-S2-C3-C4 -71°; S2-C3-C4-N5 -90°; C4-N5-O6-H17 179°; C3-C4-O7-C8 -174°; C4-O7-C8-F9 177°", "energy_above_the_lowest_kcal_per_mol": 0.94}
{"conformer": "3", "shape": "C1-S2-C3-C4 65°; S2-C3-C4-N5 -106°; C4-N5-O6-H17 -178°; C3-C4-O7-C8 58°; C4-O7-C8-F9 -79°", "energy_above_the_lowest_kcal_per_mol": 1.91}
{"conformer": "4", "shape": "C1-S2-C3-C4 177°; S2-C3-C4-N5 -98°; C4-N5-O6-H17 -180°; C3-C4-O7-C8 -176°; C4-O7-C8-F9 178°", "energy_above_the_lowest_kcal_per_mol": 2.51}
{"conformer": "5", "shape": "C1-S2-C3-C4 -79°; S2-C3-C4-N5 -100°; C4-N5-O6-H17 180°; C3-C4-O7-C8 101°; C4-O7-C8-F9 -52°", "energy_above_the_lowest_kcal_per_mol": 2.52}

## CC(=O)NCc1cc(CO)c(C(=O)Nc2ccccc2)nn1

{"conformer": "1", "shape": "C1-C2-N4-C5 179°; C2-N4-C5-C6 -89°; N4-C5-C6-C7 66°; C7-C8-C9-O10 -112°; C8-C9-O10-H32 -75°; hydrogen bond O10-H···O13 1.91 Å; hydrogen bond N14-H···N21 2.04 Å", "energy_above_the_lowest_kcal_per_mol": 0.00}
{"conformer": "2", "shape": "C1-C2-N4-C5 -176°; C2-N4-C5-C6 82°; N4-C5-C6-C7 -84°; C7-C8-C9-O10 -113°; C8-C9-O10-H32 -75°; hydrogen bond O10-H···O13 1.91 Å; hydrogen bond N14-H···N21 2.04 Å", "energy_above_the_lowest_kcal_per_mol": 0.01}
{"conformer": "3", "shape": "C1-C2-N4-C5 177°; C2-N4-C5-C6 -80°; N4-C5-C6-C7 89°; C7-C8-C9-O10 113°; C8-C9-O10-H32 75°; hydrogen bond O10-H···O13 1.91 Å; hydrogen bond N14-H···N21 2.04 Å", "energy_above_the_lowest_kcal_per_mol": 0.04}
{"conformer": "4", "shape": "C1-C2-N4-C5 -174°; C2-N4-C5-C6 79°; N4-C5-C6-C7 -86°; C7-C8-C9-O10 -113°; C8-C9-O10-H32 -75°; hydrogen bond O10-H···O13 1.92 Å; hydrogen bond N14-H···N21 2.04 Å", "energy_above_the_lowest_kcal_per_mol": 0.08}
{"conformer": "5", "shape": "C1-C2-N4-C5 179°; C2-N4-C5-C6 177°; N4-C5-C6-C7 -178°; C7-C8-C9-O10 -112°; C8-C9-O10-H32 -75°; hydrogen bond O10-H···O13 1.91 Å; hydrogen bond N14-H···N21 2.05 Å", "energy_above_the_lowest_kcal_per_mol": 0.38}